Electron affinities of radicals (calculated, gas phase, 298.15 K, machine-learned potential, ±0.5 kcal/mol):

radical	anion	electron affinity (kcal/mol)
[NH]c1ccc(CC(=O)Cc2cccs2)cc1	[NH-]c1ccc(CC(=O)Cc2cccs2)cc1	44.5
Nc1ccc([CH]C(=O)Cc2cccs2)cc1	Nc1ccc([CH-]C(=O)Cc2cccs2)cc1	46.7
Nc1ccc(CC(=O)[CH]c2cccs2)cc1	Nc1ccc(CC(=O)[CH-]c2cccs2)cc1	47.4
O=C([CH]Br)Cc1ccc([N+](=O)[O-])cc1	O=C([CH-]Br)Cc1ccc([N+](=O)[O-])cc1	62.1
O=C([CH]c1ccc([N+](=O)[O-])cc1)CBr	O=C([CH-]c1ccc([N+](=O)[O-])cc1)CBr	71.1
O=C([CH]Br)Cc1cccs1	O=C([CH-]Br)Cc1cccs1	55.5
O=C([CH]c1cccs1)CBr	O=C([CH-]c1cccs1)CBr	53.5
O=C([CH]P(=O)(O)O)CC(F)(F)F	O=C([CH-]P(=O)(O)O)CC(F)(F)F	86.0
[O]P(=O)(O)CC(=O)CC(F)(F)F	O=C(CC(F)(F)F)CP(=O)([O-])O	113.1
O=C([CH]C(F)F)CC1CCC1	O=C([CH-]C(F)F)CC1CCC1	60.7
O=C([CH]C1CCC1)CC(F)F	O=C([CH-]C1CCC1)CC(F)F	50.7
O=C([CH]C1CC1)CC(F)(F)F	O=C([CH-]C1CC1)CC(F)(F)F	45.6
O=C([CH]C(F)(F)F)CC1CC1	O=C([CH-]C(F)(F)F)CC1CC1	64.7